# Effects of one substituent (computed, isolated molecules, 298.15 K, from a machine-learned potential, ±0.4 kcal/mol)

## Bond dissociation enthalpy

{"substituent": "aminomethyl", "molecule": "NCCC(=O)c1cccc(CN)c1", "product": "NCCC(=O)c1c[c]cc(CN)c1 + [H]", "bond_dissociation_enthalpy_kcal_per_mol": 112.6}
{"substituent": "phenyl", "molecule": "NCCC(=O)c1cccc(-c2ccccc2)c1", "product": "NCCC(=O)c1c[c]cc(-c2ccccc2)c1 + [H]", "bond_dissociation_enthalpy_kcal_per_mol": 112.6}
{"substituent": "ethyl", "molecule": "CCc1cccc(C(=O)CCN)c1", "product": "CCc1c[c]cc(C(=O)CCN)c1 + [H]", "bond_dissociation_enthalpy_kcal_per_mol": 112.6}
{"substituent": "acetoxy", "molecule": "CC(=O)Oc1cccc(C(=O)CCN)c1", "product": "CC(=O)Oc1c[c]cc(C(=O)CCN)c1 + [H]", "bond_dissociation_enthalpy_kcal_per_mol": 112.7}
{"substituent": "acetyl", "molecule": "CC(=O)c1cccc(C(=O)CCN)c1", "product": "CC(=O)c1c[c]cc(C(=O)CCN)c1 + [H]", "bond_dissociation_enthalpy_kcal_per_mol": 113.0}

{"substituent": "bromo", "molecule": "FC(F)(F)CCBr", "product": "[CH2]C(F)(F)F + [CH2]Br", "bond_dissociation_enthalpy_kcal_per_mol": 91.5}
{"substituent": "2-oxopropyl", "molecule": "CC(=O)CCCC(F)(F)F", "product": "[CH2]CC(C)=O + [CH2]C(F)(F)F", "bond_dissociation_enthalpy_kcal_per_mol": 93.2}
{"substituent": "2-hydroxyethyl", "molecule": "OCCCCC(F)(F)F", "product": "[CH2]CCO + [CH2]C(F)(F)F", "bond_dissociation_enthalpy_kcal_per_mol": 93.2}
{"substituent": "benzyl", "molecule": "FC(F)(F)CCCc1ccccc1", "product": "[CH2]C(F)(F)F + [CH2]Cc1ccccc1", "bond_dissociation_enthalpy_kcal_per_mol": 93.8}
{"substituent": "H", "molecule": "CCC(F)(F)F", "product": "[CH3] + [CH2]C(F)(F)F", "bond_dissociation_enthalpy_kcal_per_mol": 93.9}

## Proton affinity

{"substituent": "nitro", "molecule": "CCCSC[N+](=O)[O-]", "product": "CCC[SH+]C[N+](=O)[O-]", "proton_affinity_kcal_per_mol": 187.9}
{"substituent": "cyano", "molecule": "CCCSCC#N", "product": "CCC[SH+]CC#N", "proton_affinity_kcal_per_mol": 189.2}
{"substituent": "fluoro", "molecule": "CCCSCF", "product": "CCC[SH+]CF", "proton_affinity_kcal_per_mol": 193.1}
{"substituent": "acetoxy", "molecule": "CCCSCOC(C)=O", "product": "CCC[SH+]COC(C)=O", "proton_affinity_kcal_per_mol": 201.1}
{"substituent": "methoxy", "molecule": "CCCSCOC", "product": "CCC[SH+]COC", "proton_affinity_kcal_per_mol": 202.3}